**Electron affinities of radicals, computed (isolated molecules, 298.15 K, ±3 kJ/mol)**

radical: anion, electron affinity (kJ/mol)
[CH2]C(=O)NCC=Cc1cccc(C2CC2)c1: [CH2-]C(=O)NCC=Cc1cccc(C2CC2)c1, 165
[CH2]C(=O)NCC=Cc1cccc(C(C)C)c1: [CH2-]C(=O)NCC=Cc1cccc(C(C)C)c1, 166
[CH2]C(=O)NCC=Cc1cccc(OC(C)=O)c1: [CH2-]C(=O)NCC=Cc1cccc(OC(C)=O)c1, 170
[CH2]C(=O)NCC=Cc1cccc(O)c1: [CH2-]C(=O)NCC=Cc1cccc(O)c1, 172
[CH2]C(=O)NCC=Cc1cccc(Cl)c1: [CH2-]C(=O)NCC=Cc1cccc(Cl)c1, 175
[CH2]C(=O)NCC=Cc1cccc(N)c1: [CH2-]C(=O)NCC=Cc1cccc(N)c1, 179
CC(=O)NCC=Cc1cccc([NH])c1: CC(=O)NCC=Cc1cccc([NH-])c1, 190
[CH2]C(=O)Nc1cccc(C=CCC(=O)O)c1: [CH2-]C(=O)Nc1cccc(C=CCC(=O)O)c1, 192
[CH2]C(=O)Nc1cccc(C=CCC(C)(C)C)c1: [CH2-]C(=O)Nc1cccc(C=CCC(C)(C)C)c1, 196
[CH2]C(=O)Nc1cccc(C=CCC(F)(F)F)c1: [CH2-]C(=O)Nc1cccc(C=CCC(F)(F)F)c1, 200
[CH2]C(=O)Nc1cccc(C=CCBr)c1: [CH2-]C(=O)Nc1cccc(C=CCBr)c1, 201
CC(=O)Nc1cccc(C=C[CH]C#N)c1: CC(=O)Nc1cccc(C=C[CH-]C#N)c1, 202
[CH2]C(=O)NCC=Cc1cccc(S)c1: [CH2-]C(=O)NCC=Cc1cccc(S)c1, 202
CC(=O)Nc1cccc(C=C[CH]C(=O)O)c1: CC(=O)Nc1cccc(C=C[CH-]C(=O)O)c1, 208
[CH2]C(=O)Nc1cccc(C=CCC#N)c1: [CH2-]C(=O)Nc1cccc(C=CCC#N)c1, 211
CC(=O)NCC=Cc1cccc([O])c1: CC(=O)NCC=Cc1cccc([O-])c1, 244
CC(=O)NCC=Cc1cccc([S])c1: CC(=O)NCC=Cc1cccc([S-])c1, 249
CC(=O)[N]c1cccc(C=CCC(C)(C)C)c1: CC(=O)[N-]c1cccc(C=CCC(C)(C)C)c1, 266
[CH2]C(=O)Oc1cccc(C=CCNC(C)=O)c1: [CH2-]C(=O)Oc1cccc(C=CCNC(C)=O)c1, 276
CC(=O)[N]c1cccc(C=CCC(=O)O)c1: CC(=O)[N-]c1cccc(C=CCC(=O)O)c1, 277
CC(=O)[N]CC=Cc1cccc(C2CC2)c1: CC(=O)[N-]CC=Cc1cccc(C2CC2)c1, 278
CC(=O)[N]c1cccc(C=CCBr)c1: CC(=O)[N-]c1cccc(C=CCBr)c1, 279
CC(=O)[N]c1cccc(C=CCC(F)(F)F)c1: CC(=O)[N-]c1cccc(C=CCC(F)(F)F)c1, 280
CC(=O)[N]CC=Cc1cccc(C(C)C)c1: CC(=O)[N-]CC=Cc1cccc(C(C)C)c1, 281
CC(=O)[N]c1cccc(C=CCC#N)c1: CC(=O)[N-]c1cccc(C=CCC#N)c1, 287
CC(=O)[N]CC=Cc1cccc(N)c1: CC(=O)[N-]CC=Cc1cccc(N)c1, 289
CC(=O)[N]CC=Cc1cccc(Cl)c1: CC(=O)[N-]CC=Cc1cccc(Cl)c1, 291
CC(=O)[N]CC=Cc1cccc(OC(C)=O)c1: CC(=O)[N-]CC=Cc1cccc(OC(C)=O)c1, 297
CC(=O)[N]CC=Cc1cccc(S)c1: CC(=O)[N-]CC=Cc1cccc(S)c1, 313
CC(=O)[N]CC=Cc1cccc(O)c1: CC(=O)[N-]CC=Cc1cccc(O)c1, 322
CC(=O)Nc1cccc(C=CCC([O])=O)c1: CC(=O)Nc1cccc(C=CCC(=O)[O-])c1, 387